**Calculated geometry and vibrations (gas phase, Å, at the energy minimum)**

COC(=O)C[C@@H](Br)CCO, C6H11BrO3:

Frequencies (harmonic, cm-1): 34, 75, 99, 134, 161, 178, 186, 198, 238, 270, 319, 382, 449, 486, 533, 597, 675, 760, 832, 869, 922, 950, 992, 1043, 1104, 1107, 1144, 1185, 1192, 1199, 1219, 1232, 1273, 1293, 1353, 1388, 1404, 1414, 1440, 1461, 1482, 1483, 1498, 1507, 1518, 1774, 3001, 3040, 3063, 3071, 3093, 3105, 3112, 3134, 3155, 3189, 3771
Zero-point energy: 453 kJ/mol
Entropy at 298.15 K (vibrations below 60 cm^-1 counted as 60): 451.2 J/(mol K)
Rotational constants (GHz): 1.351, 0.491, 0.392

21
COC(=O)C[C@@H](Br)CCO
C 0.0434 1.0645 -1.8661
C 1.0793 0.0623 -1.3851
H -0.6623 0.5536 -2.5264
C -0.7285 1.7492 -0.7444
H 1.8518 0.5497 -0.7972
H 0.5483 1.8311 -2.4528
H 0.0411 -1.6048 3.3231
H -1.3326 -0.5625 2.9140
H -1.4433 2.4373 -1.1935
C 0.5137 -1.1276 -0.6275
H -1.3104 1.0200 -0.1692
O 0.0970 2.5180 0.1023
Br 2.0296 -0.6251 -2.9552
O -0.6027 -1.7192 1.3504
O 0.7151 0.0867 1.4539
H -0.3881 -1.5107 -1.1040
H -1.5614 -2.3315 3.0134
H 1.2364 -1.9449 -0.6218
C -0.8777 -1.5348 2.7477
H 0.5223 1.9109 0.7176
C 0.2290 -0.8220 0.8208

N#Cc1ccc(C[C@@H](O)[C@@H](O)[C@H]2CO2)cc1, C12H13NO3:

Frequencies (harmonic, cm-1): 37, 53, 81, 90, 115, 132, 160, 181, 228, 251, 279, 308, 353, 379, 406, 414, 424, 445, 495, 523, 548, 570, 648, 656, 682, 729, 782, 793, 814, 850, 864, 879, 904, 938, 958, 985, 999, 1013, 1042, 1067, 1093, 1110, 1131, 1164, 1170, 1178, 1200, 1205, 1222, 1239, 1261, 1272, 1298, 1318, 1335, 1350, 1358, 1400, 1432, 1439, 1448, 1456, 1484, 1529, 1548, 1608, 1658, 2280, 3041, 3053, 3064, 3099, 3128, 3135, 3196, 3197, 3210, 3211, 3230, 3765, 3776
Zero-point energy: 612 kJ/mol
Entropy at 298.15 K (vibrations below 60 cm^-1 counted as 60): 505.1 J/(mol K)
Rotational constants (GHz): 0.970, 0.322, 0.276

29
N#Cc1ccc(C[C@@H](O)[C@@H](O)[C@H]2CO2)cc1
H 1.5734 1.1552 2.5799
C -0.5803 -0.0301 -3.2581
C 0.8162 0.7003 1.9379
O 2.5965 -0.3934 0.7730
C 0.4360 -1.5261 0.6487
O 0.6490 1.5940 0.8549
H 0.9415 -2.4857 0.5325
H -0.4712 -1.7026 1.2288
H -0.4141 -0.2023 3.5282
H 2.4315 0.3680 0.2056
H 1.9929 -1.4425 -1.5691
C 0.0725 -1.0073 -0.7178
O -1.6627 0.5253 1.9772
C -1.4118 1.6318 2.8616
C 1.3904 -0.6372 1.4669
H -2.5223 0.3701 -2.4369
C 1.0097 -1.0347 -1.7553
C -1.5329 -0.0163 -2.2394
H -1.2019 2.5658 2.3594
C -0.9137 0.4745 -4.5586
H 1.4231 -0.5680 -3.8110
C -0.4510 0.5419 2.7391
H -2.0631 1.6717 3.7237
H -0.1340 1.3130 0.3670
N -1.1836 0.8824 -5.6086
H 1.6637 -1.2047 2.3599
C 0.6937 -0.5471 -3.0143
H -1.9430 -0.4904 -0.1931
C -1.2043 -0.5055 -0.9821

N#Cc1ccc(C[C@@H](O)[C@H](O)[C@H]2CO2)cc1, C12H13NO3:

Frequencies (harmonic, cm-1): 30, 36, 44, 75, 110, 126, 160, 204, 227, 263, 284, 324, 350, 363, 409, 445, 463, 470, 508, 548, 560, 583, 637, 656, 720, 731, 760, 772, 837, 854, 860, 867, 896, 949, 974, 979, 995, 1042, 1058, 1072, 1090, 1106, 1128, 1141, 1166, 1179, 1185, 1199, 1219, 1237, 1264, 1280, 1283, 1318, 1340, 1351, 1363, 1392, 1410, 1442, 1445, 1453, 1495, 1538, 1548, 1611, 1660, 2280, 3019, 3065, 3066, 3120, 3124, 3154, 3178, 3184, 3208, 3209, 3218, 3742, 3766
Zero-point energy: 613 kJ/mol
Entropy at 298.15 K (vibrations below 60 cm^-1 counted as 60): 507.5 J/(mol K)
Rotational constants (GHz): 1.095, 0.251, 0.241

29
N#Cc1ccc(C[C@@H](O)[C@H](O)[C@H]2CO2)cc1
H 1.1455 -1.4462 1.8815
O 2.6467 0.5335 1.4341
H 0.6078 0.9154 1.4521
H 1.8542 2.8828 -1.5257
N -5.2902 -2.3050 -1.5673
H -3.5897 -1.3640 1.3133
H 0.0752 2.9491 1.0327
C 1.3826 0.9805 -0.5627
C 1.5160 2.4849 -0.5761
C -1.4491 -1.2435 1.1547
H 0.4565 0.7275 -1.0828
C -2.7280 -1.4776 0.6720
C -0.5212 -1.7915 -0.9924
H 2.7975 1.4831 1.5224
C -1.7945 -2.0301 -1.4898
H -1.9366 -2.3385 -2.5153
H 1.7964 -1.6073 0.2535
H -1.3150 -0.9478 2.1873
O 2.4314 0.3899 -1.3078
C -0.3311 -1.3950 0.3322
C -2.9023 -1.8709 -0.6560
C -4.2225 -2.1133 -1.1616
O 2.1449 3.1119 0.5596
H 0.5385 4.3765 -0.0198
H 0.3395 -1.9088 -1.6377
H 3.1858 0.3384 -0.7090
C 1.0447 -1.0970 0.8541
C 0.7566 3.3680 0.3041
C 1.3604 0.3949 0.8504

C[C@@](N)(O)c1cnc(Cl)c(Br)c1C(=O)C/C=N/O, C10H11BrClN3O3:

Frequencies (harmonic, cm-1): 34, 41, 67, 79, 108, 117, 125, 135, 161, 167, 179, 223, 235, 247, 287, 290, 325, 329, 346, 384, 395, 401, 423, 444, 484, 498, 504, 526, 602, 613, 643, 659, 666, 683, 767, 799, 840, 866, 890, 932, 956, 972, 990, 1023, 1042, 1065, 1085, 1140, 1178, 1203, 1226, 1233, 1253, 1265, 1286, 1313, 1330, 1358, 1406, 1436, 1443, 1457, 1463, 1494, 1505, 1571, 1601, 1661, 1695, 1771, 3050, 3080, 3130, 3135, 3141, 3157, 3212, 3496, 3589, 3665, 3839
Zero-point energy: 553 kJ/mol
Entropy at 298.15 K (vibrations below 60 cm^-1 counted as 60): 577.4 J/(mol K)
Rotational constants (GHz): 0.401, 0.256, 0.221

29
C[C@@](N)(O)c1cnc(Cl)c(Br)c1C(=O)C/C=N/O
C 1.0577 -0.0236 -0.2048
C 1.7154 -2.3339 1.1065
C -1.1719 -1.0302 -0.9568
O -1.2086 -1.2861 -2.1332
H -2.8679 0.1702 -0.6605
N 1.5367 2.3400 -0.2954
C -2.2503 -0.4697 1.2830
H 0.8424 2.1719 -2.8504
H -1.5203 1.6393 3.2400
H -3.1305 -1.5430 -0.3381
N -1.8895 0.6875 1.6770
O -1.7129 0.7159 3.0621
C 0.7466 1.2946 -0.9026
C -2.4469 -0.7108 -0.1795
H 3.0083 0.5594 0.4602
C 2.2673 -0.2263 0.4509
H 1.3392 3.2162 -0.7607
Br -0.7455 -3.6836 0.5087
N 2.5920 -1.3524 1.0929
O -0.6558 1.5405 -0.8411
C 0.1446 -1.0835 -0.2102
H 1.3008 2.4489 0.6834
Cl 2.1662 -3.7586 1.9624
H -2.3784 -1.2730 2.0034
H 0.4938 0.4362 -2.8572
H -0.9306 1.5797 0.0872
C 0.4756 -2.2512 0.4664
H 2.1408 1.0083 -2.5112
C 1.0817 1.2173 -2.3824

C[C@@](N)(O)c1cnc(Cl)c(Br)c1C(=O)C/C=N\O, C10H11BrClN3O3:

Frequencies (harmonic, cm-1): 36, 40, 52, 72, 82, 97, 131, 151, 170, 180, 212, 226, 238, 258, 270, 291, 293, 306, 344, 376, 402, 412, 416, 434, 486, 497, 503, 520, 582, 618, 642, 656, 667, 705, 792, 815, 824, 856, 886, 906, 928, 958, 967, 980, 1027, 1032, 1092, 1118, 1172, 1204, 1221, 1227, 1245, 1258, 1281, 1317, 1335, 1357, 1398, 1414, 1421, 1461, 1466, 1493, 1513, 1571, 1606, 1660, 1715, 1763, 3029, 3046, 3118, 3153, 3157, 3199, 3224, 3507, 3602, 3827, 3848
Zero-point energy: 552 kJ/mol
Entropy at 298.15 K (vibrations below 60 cm^-1 counted as 60): 582.1 J/(mol K)
Rotational constants (GHz): 0.403, 0.239, 0.175

29
C[C@@](N)(O)c1cnc(Cl)c(Br)c1C(=O)C/C=N\O
N -2.6895 -2.2977 -0.6500
H 1.6993 3.1954 -0.5104
C -1.1685 0.0367 -0.5482
O 0.4645 -2.2283 1.8025
H 0.2839 2.0744 -2.3676
N 3.0975 1.8678 -0.9635
O -0.6916 2.2139 0.2480
H 1.9234 0.1452 1.5334
C -0.3597 -0.0986 2.5973
H 1.7906 -0.7801 0.1776
C -2.9303 -1.3024 -1.4777
H 0.4219 -0.0272 3.3578
C -2.1984 -0.1110 -1.4716
H 1.0218 0.5291 -1.9486
N 1.2825 -0.1976 0.8308
H 1.0168 -2.1787 2.5865
C 1.8778 2.2377 -0.9801
C -0.3804 1.3297 -0.5139
H 4.2258 0.5019 -1.5304
C -1.7042 -2.1531 0.2396
C 0.1602 -0.8926 1.4055
H -1.5301 -2.9882 0.9003
H -1.2197 -0.6073 3.0265
O 3.2722 0.6012 -1.5588
C -0.9140 -1.0148 0.3389
Br -2.6048 1.2820 -2.6691
H -0.6470 0.9054 2.2941
C 0.7179 1.4912 -1.5504
Cl -4.2178 -1.5339 -2.5986

N[C@@H](/C=N/O)[C@@]1(/C=N/[C@]2(CO)CC[C@H](CCO)SCS2)C[C@@H]1Br, C14H24BrN3O3S2:

Frequencies (harmonic, cm-1): 15, 30, 38, 41, 54, 58, 76, 88, 104, 117, 136, 143, 144, 158, 190, 194, 198, 202, 237, 246, 260, 273, 284, 292, 306, 312, 319, 326, 331, 368, 382, 396, 414, 416, 430, 441, 475, 488, 540, 566, 594, 602, 614, 621, 646, 666, 680, 776, 796, 821, 830, 856, 875, 877, 920, 922, 940, 959, 963, 972, 986, 993, 1003, 1036, 1053, 1062, 1069, 1076, 1083, 1093, 1100, 1114, 1116, 1125, 1135, 1158, 1188, 1199, 1216, 1224, 1230, 1240, 1255, 1264, 1274, 1289, 1313, 1319, 1335, 1337, 1344, 1360, 1375, 1379, 1385, 1397, 1408, 1418, 1423, 1435, 1448, 1455, 1475, 1476, 1484, 1503, 1511, 1535, 1649, 1698, 1721, 3001, 3010, 3011, 3023, 3031, 3041, 3053, 3060, 3062, 3071, 3102, 3108, 3110, 3114, 3119, 3137, 3141, 3199, 3238, 3491, 3582, 3785, 3814, 3841
Zero-point energy: 1010 kJ/mol
Entropy at 298.15 K (vibrations below 60 cm^-1 counted as 60): 722.2 J/(mol K)
Rotational constants (GHz): 0.223, 0.144, 0.107

47
N[C@@H](/C=N/O)[C@@]1(/C=N/[C@]2(CO)CC[C@H](CCO)SCS2)C[C@@H]1Br
O 1.5902 -2.2056 1.4363
C 0.8976 -3.1712 0.6530
C -3.0761 2.1051 0.5512
H -2.7677 -0.7930 0.4791
H -2.6262 2.8335 2.6180
C -0.6187 1.4416 0.1798
H 1.2875 -0.1859 -3.2756
C 0.4540 1.2558 -1.9230
H 1.8730 -0.1647 0.4306
O 0.2962 0.3176 4.8352
H 0.8512 -4.1128 -1.2381
C -1.8119 1.4700 1.0662
H 3.4864 0.5127 0.2684
C -2.2642 2.7945 1.6024
H -0.4656 -0.1210 -3.2236
C 0.2804 2.3620 -2.9792
S 2.0642 1.6727 -1.1493
C 1.6514 -2.1635 -1.6198
H 0.1479 -0.9819 -0.6325
C 0.4329 -0.1193 -2.6044
H 0.3523 1.5264 0.6738
N -0.7260 1.3306 -1.0763
N -0.9016 0.4876 4.1335
H 0.0629 0.6062 5.7203
C 2.6110 0.1794 -0.2884
H 2.4755 -3.8842 -0.6219
H -0.7110 2.2446 -3.4128
O 1.2060 2.2764 -4.0371
C 0.3910 -1.3110 -1.6420
H 0.1660 -0.2709 2.5348
H 2.5324 -2.3707 1.3464
H 1.8395 -2.5228 -2.6344
S 3.1784 -1.2101 -1.2821
C -1.9524 0.2843 2.0089
H -0.1213 -2.7958 0.5732
H -4.0256 1.6868 0.8564
H -2.3998 -1.6999 1.7876
H 2.0873 2.2909 -3.6503
H -2.8231 0.4852 2.6433
H 0.3230 3.3354 -2.4790
C -0.7678 0.1388 2.9163
H 0.8614 -4.1281 1.1819
H -0.4304 -1.9752 -1.9236
N -2.0792 -0.9343 1.2086
H -3.0332 2.5003 -0.4524
C 1.5019 -3.3986 -0.7227
Br -1.2997 4.3821 1.1631